# Computed electron affinities of radicals (isolated molecules, 298.15 K, ±0.5 kcal/mol)

radical: anion, electron affinity (kcal/mol)
CSC[N]c1cccc(S)c1: CSC[N-]c1cccc(S)c1, 50.4
CSCNc1cccc([S])c1: CSCNc1cccc([S-])c1, 55.1
COOC(C)CC[NH]: COOC(C)CC[NH-], 24.7
[CH2]S(=O)(=O)CCF: [CH2-]S(=O)(=O)CCF, 57.0
CS(=O)(=O)[CH]CF: CS(=O)(=O)[CH-]CF, 62.6
COC=NOC(=O)[CH]CCO: COC=NOC(=O)[CH-]CCO, 49.0
COC=NOC(=O)CCC[O]: COC=NOC(=O)CCC[O-], 54.6